Calculated conformers (gas phase, atoms numbered as in the SMILES, hydrogens last, machine-learned potential, ±0.1 kcal/mol)

NC[C@H](Cl)CCl

| conformer | shape | energy above the lowest (kcal/mol) |
| --- | --- | --- |
| 1 | H7-N1-C2-C3 -74°; N1-C2-C3-Cl4 64°; C2-C3-C5-Cl6 -68° | 0.00 |
| 2 | H7-N1-C2-C3 68°; N1-C2-C3-Cl4 65°; C2-C3-C5-Cl6 -62° | 0.49 |
| 3 | H7-N1-C2-C3 56°; N1-C2-C3-Cl4 -62°; C2-C3-C5-Cl6 -67° | 0.70 |
| 4 | H7-N1-C2-C3 -89°; N1-C2-C3-Cl4 177°; C2-C3-C5-Cl6 52° | 1.39 |
| 5 | H7-N1-C2-C3 -67°; N1-C2-C3-Cl4 67°; C2-C3-C5-Cl6 -170° | 1.69 |

NCc1cc2cccc(C3CC3)c2[nH]1

| conformer | shape | energy above the lowest (kcal/mol) |
| --- | --- | --- |
| 1 | H15-N1-C2-C3 -172°; N1-C2-C3-C4 -142°; C8-C9-C10-C11 113° | 0.00 |
| 2 | H15-N1-C2-C3 172°; N1-C2-C3-C4 142°; C8-C9-C10-C11 144° | 1.51 |
| 3 | H15-N1-C2-C3 -56°; N1-C2-C3-C4 103°; C8-C9-C10-C11 41° | 2.03 |
| 4 | H15-N1-C2-C3 61°; N1-C2-C3-C4 104°; C8-C9-C10-C11 -42° | 2.06 |
| 5 | H15-N1-C2-C3 -63°; N1-C2-C3-C4 -17°; C8-C9-C10-C11 -41° | 2.66 |

NCC(=O)/C=C(/O)c1ccc(Cl)cc1

| conformer | shape | energy above the lowest (kcal/mol) |
| --- | --- | --- |
| 1 | H15-N1-C2-C3 -57°; N1-C2-C3-O4 0°; C2-C3-C5-C6 175°; C5-C6-O7-H20 -170°; C5-C6-C8-C9 -131° | 0.00 |
| 2 | H15-N1-C2-C3 -22°; N1-C2-C3-O4 11°; C2-C3-C5-C6 -179°; C5-C6-O7-H20 170°; C5-C6-C8-C9 131°; hydrogen bond N1-H···O4 2.16 Å | 0.53 |
| 3 | H15-N1-C2-C3 44°; N1-C2-C3-O4 -38°; C2-C3-C5-C6 -43°; C5-C6-O7-H20 -7°; C5-C6-C8-C9 146° | 0.98 |
| 4 | H15-N1-C2-C3 -53°; N1-C2-C3-O4 6°; C2-C3-C5-C6 -3°; C5-C6-O7-H20 176°; C5-C6-C8-C9 -82° | 1.89 |

NCC(=O)/C=C(\O)c1ccc(Cl)cc1

| conformer | shape | energy above the lowest (kcal/mol) |
| --- | --- | --- |
| 1 | H15-N1-C2-C3 60°; N1-C2-C3-O4 4°; C2-C3-C5-C6 -180°; C5-C6-O7-H20 0°; C5-C6-C8-C9 17°; hydrogen bond O7-H···O4 1.64 Å | 0.00 |
| 2 | H15-N1-C2-C3 -150°; N1-C2-C3-O4 17°; C2-C3-C5-C6 -177°; C5-C6-O7-H20 0°; C5-C6-C8-C9 -162°; hydrogen bond O7-H···O4 1.64 Å | 0.89 |
| 3 | H15-N1-C2-C3 -166°; N1-C2-C3-O4 -161°; C2-C3-C5-C6 179°; C5-C6-O7-H20 0°; C5-C6-C8-C9 -166°; hydrogen bond O7-H···O4 1.61 Å | 0.98 |

NCc1nc2cncc(Cl)c2cc1C(F)F

| conformer | shape | energy above the lowest (kcal/mol) |
| --- | --- | --- |
| 1 | H17-N1-C2-C3 71°; N1-C2-C3-N4 -115°; C12-C13-C14-F15 -116° | 0.00 |
| 2 | H17-N1-C2-C3 53°; N1-C2-C3-N4 -15°; C12-C13-C14-F15 1° | 1.37 |
| 3 | H17-N1-C2-C3 -165°; N1-C2-C3-N4 26°; C12-C13-C14-F15 -115° | 2.04 |

C=C/C=C(/C(=C)C)C(=O)C1CC1

| conformer | shape | energy above the lowest (kcal/mol) |
| --- | --- | --- |
| 1 | C1-C2-C3-C4 -179°; C3-C4-C5-C6 171°; C3-C4-C8-O9 -59°; C4-C8-C10-C11 -145° | 0.00 |
| 2 | C1-C2-C3-C4 -180°; C3-C4-C5-C6 -49°; C3-C4-C8-O9 -38°; C4-C8-C10-C11 146° | 1.25 |
| 3 | C1-C2-C3-C4 -178°; C3-C4-C5-C6 39°; C3-C4-C8-O9 -134°; C4-C8-C10-C11 -145° | 2.19 |
| 4 | C1-C2-C3-C4 -180°; C3-C4-C5-C6 -45°; C3-C4-C8-O9 -120°; C4-C8-C10-C11 146° | 2.55 |
| 5 | C1-C2-C3-C4 37°; C3-C4-C5-C6 180°; C3-C4-C8-O9 -113°; C4-C8-C10-C11 139° | 3.19 |